A distorted molecule: calculated positions (bohr) and forces (hartree/bohr, ±0.00018); atoms in the order of the SMILES, hydrogens last

[SiH3]C/C=C/Cc1ccccc1:

Energy above the relaxed shape: 0.0250 hartree

atom,x (bohr),y (bohr),z (bohr),Fx (hartree/bohr),Fy (hartree/bohr),Fz (hartree/bohr)
Si1,-3.483,5.967,1.980,-0.0001,0.0001,0.0000
C2,-0.061,5.587,2.833,0.0001,0.0002,0.0000
C3,1.268,3.944,0.953,0.0000,-0.0001,0.0001
C4,1.994,1.566,1.379,0.0001,0.0004,-0.0001
C5,3.185,-0.111,-0.569,-0.0013,0.0043,-0.0007
C6,1.566,-2.390,-1.154,0.0346,-0.0277,0.0156
C7,-0.847,-2.070,-2.174,0.0047,-0.0079,0.0026
C8,-2.359,-4.145,-2.712,-0.0010,0.0008,-0.0003
C9,-1.488,-6.579,-2.225,0.0065,0.0053,0.0025
C10,0.907,-6.917,-1.205,0.0416,0.0165,0.0163
C11,2.646,-4.863,-0.582,-0.1994,0.0277,-0.0842
H12,-4.761,3.490,2.078,0.0000,0.0000,0.0000
H13,-3.694,6.980,-0.615,0.0000,-0.0001,0.0000
H14,-4.759,7.726,3.733,0.0000,0.0000,0.0000
H15,0.066,4.770,4.722,-0.0001,-0.0001,0.0001
H16,0.804,7.460,2.913,0.0000,-0.0001,0.0000
H17,1.583,4.746,-0.910,0.0001,0.0001,0.0000
H18,1.664,0.731,3.225,0.0000,0.0000,-0.0001
H19,5.029,-0.761,0.091,-0.0003,0.0004,-0.0002
H20,3.504,0.978,-2.293,0.0004,0.0006,0.0000
H21,-1.541,-0.179,-2.528,0.0013,0.0001,0.0005
H22,-4.222,-3.864,-3.504,0.0000,-0.0001,0.0000
H23,-2.669,-8.195,-2.632,0.0014,-0.0001,0.0004
H24,1.602,-8.799,-0.822,-0.0033,-0.0037,-0.0011
H25,4.290,-5.103,0.111,0.1149,-0.0168,0.0485

Bond to hydrogen, length, relaxed length, force on H away from its neighbour:
Si1–H12 2.789 2.789 0.0000
Si1–H13 2.794 2.794 0.0000
Si1–H14 2.792 2.792 0.0000
C2–H15 2.062 2.062 0.0001
C2–H16 2.065 2.065 -0.0001
C3–H17 2.053 2.053 0.0001
C4–H18 2.053 2.053 -0.0001
C5–H19 2.064 2.064 -0.0005
C5–H20 2.064 2.064 0.0004
C7–H21 2.045 2.045 -0.0004
C8–H22 2.044 2.044 0.0000
C9–H23 2.043 2.043 -0.0008
C10–H24 2.042 2.042 0.0021
C11–H25 1.800 2.045 0.1258